# Enthalpies of isomers, calculated (isolated molecules, 298.15 K)

## C9H10O5S (±0.2 kcal/mol)

isomer: enthalpy above the lowest of these (kcal/mol)
CS(=O)(=O)/C(O)=C/C(=O)Cc1ccco1: 0.0
CS(=O)(=O)/C(O)=C\C(=O)Cc1ccco1: 7.4

## C21H30N2O (±0.3 kcal/mol)

C#C[C@H]1C[C@H](C(C)C)CCC[C@H]1COc1ccc2c(c1)CNCN2: 0.0
C#C[C@H]1C[C@@H](C(C)C)CCC[C@@H]1COc1ccc2c(c1)CNCN2: 0.1
C#C[C@H]1C[C@H](C(C)C)CCC[C@@H]1COc1ccc2c(c1)CNCN2: 0.8
C#C[C@H]1C[C@@H](C(C)C)CCC[C@H]1COc1ccc2c(c1)CNCN2: 0.9

## C10H16N2O3S (±0.3 kcal/mol)

CC(=O)N[C@]1(C(=O)N[C@H]2CS2)CCCOC1: 0.0
CC(=O)N[C@]1(C(=O)N[C@@H]2CS2)CCCOC1: 2.7

## C5H8O3 (±0.18 kcal/mol)

CO/C=C/C(=O)OC: 0.0
CO/C=C\C(=O)OC: 5.4

## C6H10O (±0.3 kcal/mol)

CC1=CCC[C@H]1O: 0.0
COC1=CCCC1: 9.4
CO[C@H]1C=CCC1: 14.3

## C13H14BrNS (±0.7 kcal/mol)

Nc1ccc([C@H](Br)CCc2cccs2)cc1: 0.0
Nc1ccc(CC[C@H](Br)c2cccs2)cc1: 1.0